**Conformers, calculated (isolated molecules, atoms numbered as in the SMILES, hydrogens last, ±0.4 kJ/mol)**

COc1ccc(/C(C)=C\CC(C)=O)cc1

conformer	shape	energy above the lowest (kJ/mol)
1	C1-O2-C3-C4 -1°; C5-C6-C7-C8 -130°; C7-C9-C10-C11 -109°; C9-C10-C11-C12 -77°	0.0
2	C1-O2-C3-C4 0°; C5-C6-C7-C8 121°; C7-C9-C10-C11 103°; C9-C10-C11-C12 -175°	0.0
3	C1-O2-C3-C4 -179°; C5-C6-C7-C8 122°; C7-C9-C10-C11 104°; C9-C10-C11-C12 178°	0.2
4	C1-O2-C3-C4 -179°; C5-C6-C7-C8 -118°; C7-C9-C10-C11 108°; C9-C10-C11-C12 -82°	0.6
5	C1-O2-C3-C4 -179°; C5-C6-C7-C8 -54°; C7-C9-C10-C11 -137°; C9-C10-C11-C12 169°	1.7

COc1ccc(/C(C)=C\CF)cc1

conformer	shape	energy above the lowest (kJ/mol)
1	C1-O2-C3-C4 1°; C5-C6-C7-C8 -130°; C7-C9-C10-F11 -99°	0.0
2	C1-O2-C3-C4 180°; C5-C6-C7-C8 -131°; C7-C9-C10-F11 -100°	0.8

COc1ccc(/C(C)=C/O)cc1

conformer	shape	energy above the lowest (kJ/mol)
1	C1-O2-C3-C4 180°; C5-C6-C7-C8 -150°; C7-C9-O10-H22 -1°	0.0
2	C1-O2-C3-C4 -3°; C5-C6-C7-C8 -147°; C7-C9-O10-H22 0°	0.2
3	C1-O2-C3-C4 -180°; C5-C6-C7-C8 151°; C7-C9-O10-H22 179°	0.9

COc1ccc(/C(C)=C\O)cc1

conformer	shape	energy above the lowest (kJ/mol)
1	C1-O2-C3-C4 180°; C5-C6-C7-C8 -128°; C7-C9-O10-H22 3°	0.0
2	C1-O2-C3-C4 -180°; C5-C6-C7-C8 -9°; C7-C9-O10-H22 -177°	9.1

COc1ccc(/C(C)=C/c2ccc(Cl)cc2)cc1

conformer	shape	energy above the lowest (kJ/mol)
1	C1-O2-C3-C4 178°; C5-C6-C7-C8 -150°; C7-C9-C10-C11 -44°	0.0
2	C1-O2-C3-C4 -180°; C5-C6-C7-C8 -33°; C7-C9-C10-C11 -143°	0.1
3	C1-O2-C3-C4 0°; C5-C6-C7-C8 -141°; C7-C9-C10-C11 42°	0.3
4	C1-O2-C3-C4 -178°; C5-C6-C7-C8 -29°; C7-C9-C10-C11 -139°	0.4
5	C1-O2-C3-C4 179°; C5-C6-C7-C8 -144°; C7-C9-C10-C11 43°	0.4

COc1ccc(/C(C)=C\c2ccc(Cl)cc2)cc1

conformer	shape	energy above the lowest (kJ/mol)
1	C1-O2-C3-C4 0°; C5-C6-C7-C8 123°; C7-C9-C10-C11 -34°	0.0
2	C1-O2-C3-C4 0°; C5-C6-C7-C8 127°; C7-C9-C10-C11 -38°	0.0
3	C1-O2-C3-C4 -179°; C5-C6-C7-C8 -52°; C7-C9-C10-C11 -39°	0.1
4	C1-O2-C3-C4 -179°; C5-C6-C7-C8 -125°; C7-C9-C10-C11 -147°	0.4